**Calculated proton affinities (gas phase, 298.15 K, machine-learned potential, ±0.5 kcal/mol)**

NCc1cccc(NC(=O)CC(N)=O)c1:

| ion formed | atom | proton affinity (kcal/mol) |
| --- | --- | --- |
| NC(=O)CC(=O)Nc1cccc(C[NH3+])c1 | N | 236.0 |
| NCc1cccc(NC(=[OH+])CC(N)=O)c1 | O | 222.7 |

CC(O)S(C)=O:

| ion formed | atom | proton affinity (kcal/mol) |
| --- | --- | --- |
| CC(O)S(C)=[OH+] | O | 210.1 |

O=Cc1ccc2cc(C=O)oc2c1:

| ion formed | atom | proton affinity (kcal/mol) |
| --- | --- | --- |
| O=Cc1cc2ccc(C=[OH+])cc2o1 | O | 201.0 |
| O=Cc1ccc2cc(C=[OH+])oc2c1 | O | 200.3 |

CSc1cc(C)nc(CN)c1:

| ion formed | atom | proton affinity (kcal/mol) |
| --- | --- | --- |
| CSc1cc(C)[nH+]c(CN)c1 | N | 241.4 |
| CSc1cc(C)nc(C[NH3+])c1 | N | 231.7 |
| C[SH+]c1cc(C)nc(CN)c1 | S | 198.7 |

OCCc1cccnc1:

| ion formed | atom | proton affinity (kcal/mol) |
| --- | --- | --- |
| OCCc1ccc[nH+]c1 | N | 229.0 |
| [OH2+]CCc1cccnc1 | O | 189.1 |

C#Cc1c[nH]c(C(C)=O)n1:

| ion formed | atom | proton affinity (kcal/mol) |
| --- | --- | --- |
| C#Cc1c[nH]c(C(C)=O)[nH+]1 | N | 218.0 |

CC(=O)OC(=O)CCC(=O)S(C)(=O)=O:

| ion formed | atom | proton affinity (kcal/mol) |
| --- | --- | --- |
| CC(=O)OC(=O)CCC(=O)S(C)(=O)=[OH+] | O | 204.6 |
| CC(=[OH+])OC(=O)CCC(=O)S(C)(=O)=O | O | 204.5 |
| CC(=O)OC(=[OH+])CCC(=O)S(C)(=O)=O | O | 204.4 |

CC#CC=NO:

| ion formed | atom | proton affinity (kcal/mol) |
| --- | --- | --- |
| CC#CC=[NH+]O | N | 205.5 |
| CC#CC=N[OH2+] | O | 180.6 |

CCCC(=N)N:

| ion formed | atom | proton affinity (kcal/mol) |
| --- | --- | --- |
| CCCC(N)=[NH2+] | N | 235.6 |

NS(=O)(=O)c1cccc(OC(=O)C=Cc2nc[nH]n2)c1:

| ion formed | atom | proton affinity (kcal/mol) |
| --- | --- | --- |
| NS(=O)(=O)c1cccc(OC(=O)C=Cc2n[nH]c[nH+]2)c1 | N | 223.6 |
| NS(=O)(=O)c1cccc(OC(=O)C=Cc2nc[nH][nH+]2)c1 | N | 215.1 |
| NS(=O)(=[OH+])c1cccc(OC(=O)C=Cc2nc[nH]n2)c1 | O | 198.9 |

COC(=O)c1nc2ccc(Cl)cc2[nH]1:

| ion formed | atom | proton affinity (kcal/mol) |
| --- | --- | --- |
| COC(=O)c1[nH]c2cc(Cl)ccc2[nH+]1 | N | 223.5 |
| COC(=[OH+])c1nc2ccc(Cl)cc2[nH]1 | O | 204.3 |
| C[OH+]C(=O)c1nc2ccc(Cl)cc2[nH]1 | O | 187.2 |